Geometry and vibrations (computed, isolated molecules, Å, at the energy minimum)

CC(=O)c1cc(C2CC2)on1, C8H9NO2:

20
CC(=O)c1cc(C2CC2)on1 C8H9NO2
C 1.2769 -1.7113 -2.3386
C -0.2320 -0.4214 0.3974
O -0.0573 1.2634 -1.0292
H -0.6193 2.5254 4.0561
H -0.3068 -1.3941 0.8455
H -0.3110 -0.3243 -3.0314
C -0.0939 -0.0836 -0.9097
H -1.2060 3.0609 2.4525
H 1.9804 -1.7349 -1.5209
C -0.4225 1.0757 2.5203
C -0.0654 -2.3358 -2.1233
N -0.1767 1.8377 0.2235
C -0.2733 0.8317 1.0603
H 1.7083 -1.7504 -3.3266
C 0.0539 -0.8385 -2.1549
H -0.5508 -2.8063 -2.9634
H 0.5147 2.9721 2.7526
C -0.4398 2.5016 2.9864
H -0.2604 -2.7956 -1.1666
O -0.5191 0.1276 3.2701

Frequencies (harmonic, cm-1): 14, 53, 94, 113, 122, 208, 222, 345, 390, 417, 515, 559, 598, 673, 690, 714, 794, 820, 835, 906, 930, 958, 975, 1004, 1010, 1050, 1059, 1074, 1086, 1127, 1134, 1187, 1207, 1228, 1263, 1396, 1417, 1468, 1475, 1477, 1492, 1504, 1523, 1643, 1759, 3056, 3130, 3152, 3157, 3172, 3194, 3242, 3255, 3290
Zero-point energy: 98.9 kcal/mol
Entropy at 298.15 K (vibrations below 60 cm^-1 counted as 60): 424.7 J/(mol K)
Rotational constants (GHz): 3.000, 0.598, 0.521

CC(=O)c1cc(N)on1, C5H6N2O2:

15
CC(=O)c1cc(N)on1 C5H6N2O2
C 1.0088 0.5709 -0.4668
H -3.6582 0.0222 -0.7606
H 1.2435 1.2401 -1.2720
N -0.2173 -0.7242 0.9465
H 3.7374 0.3494 -0.0721
C -1.5658 0.3621 -0.7550
O 1.1345 -0.7696 1.3024
C -0.2628 0.0708 -0.0964
H -2.6827 -1.3707 -0.2128
N 3.1725 0.1056 0.7223
C -2.7922 -0.2876 -0.1853
O -1.5890 1.1031 -1.7145
H -2.9074 -0.0086 0.8610
C 1.8327 0.0030 0.4543
H 3.5461 -0.6666 1.2488

Frequencies (harmonic, cm-1): 52, 107, 140, 163, 248, 323, 336, 397, 515, 553, 575, 617, 686, 715, 740, 776, 939, 962, 1006, 1017, 1050, 1079, 1130, 1243, 1377, 1402, 1469, 1477, 1498, 1530, 1629, 1682, 1759, 3057, 3130, 3172, 3296, 3581, 3691
Zero-point energy: 70.2 kcal/mol
Entropy at 298.15 K (vibrations below 60 cm^-1 counted as 60): 382.7 J/(mol K)
Rotational constants (GHz): 4.533, 1.046, 0.855

CC(C)(C)c1cc(C(=O)O)no1, C8H11NO3:

23
CC(C)(C)c1cc(C(=O)O)no1 C8H11NO3
C 1.9538 0.0607 1.3215
H -3.2802 -2.9605 -0.1684
C 1.5691 1.4267 -0.7406
H 1.0442 2.6210 1.6658
N -1.7750 -1.6080 0.4680
H -0.3003 -0.2482 -2.1385
H -0.4735 2.4697 0.7718
C 0.9106 0.8171 0.4931
C -1.6364 -1.4693 -0.8264
H 2.7310 0.7521 1.6468
O -3.3943 -3.0515 -1.1250
H 0.8466 1.9759 -1.3440
C -2.5134 -2.2504 -1.7390
H 2.3479 2.1217 -0.4284
C 0.2740 1.9204 1.3438
H 1.5009 -0.3889 2.2033
C -0.1530 -0.1389 0.0526
O -2.4379 -2.1690 -2.9318
H 2.4200 -0.7286 0.7323
O -0.8406 -0.7702 1.0348
H -0.2056 1.5044 2.2282
H 2.0294 0.6593 -1.3627
C -0.6171 -0.5455 -1.1572

Frequencies (harmonic, cm-1): 37, 70, 114, 121, 204, 223, 229, 272, 281, 289, 337, 341, 428, 430, 467, 545, 604, 606, 636, 728, 740, 791, 841, 844, 954, 962, 971, 985, 1001, 1022, 1054, 1058, 1095, 1173, 1238, 1250, 1269, 1318, 1358, 1403, 1406, 1433, 1486, 1494, 1495, 1498, 1510, 1511, 1511, 1532, 1628, 1843, 3036, 3037, 3040, 3115, 3117, 3118, 3122, 3127, 3130, 3298, 3721
Zero-point energy: 116.5 kcal/mol
Entropy at 298.15 K (vibrations below 60 cm^-1 counted as 60): 445.7 J/(mol K)
Rotational constants (GHz): 2.296, 0.501, 0.451

CC(C)(C)c1cc(C(F)(F)F)on1, C8H10F3NO:

23
CC(C)(C)c1cc(C(F)(F)F)on1 C8H10F3NO
H 1.4690 1.7269 0.7418
H 2.7798 -1.0497 1.0424
H -0.5445 -0.7691 2.7119
H 1.7124 -1.9195 -0.0661
O -2.3072 -0.4187 -0.8902
H 0.4478 1.1584 -1.6190
F -2.6101 -0.1714 -3.7226
C -1.5787 0.3639 -1.6928
C 1.1223 1.0821 1.5497
C -0.3442 0.5721 -1.1918
H 1.9236 0.9995 2.2841
C 0.3155 -1.1939 2.1973
C 0.7519 -0.3107 1.0327
C 1.9609 -0.9362 0.3319
H 1.1378 -1.2841 2.9071
H 0.0409 -2.1896 1.8538
H 2.3104 -0.3111 -0.4902
H 0.2669 1.5591 2.0271
F -1.4009 1.6125 -3.6325
C -0.3613 -0.1688 0.0310
C -2.2416 0.8429 -2.9416
F -3.3325 1.5592 -2.6740
N -1.5184 -0.7538 0.2102

Frequencies (harmonic, cm-1): 24, 42, 88, 113, 168, 216, 227, 259, 284, 284, 328, 331, 380, 404, 411, 458, 493, 554, 589, 602, 714, 735, 758, 839, 845, 938, 953, 961, 968, 985, 997, 1052, 1054, 1090, 1197, 1208, 1224, 1252, 1260, 1282, 1361, 1402, 1406, 1433, 1449, 1485, 1491, 1491, 1508, 1508, 1514, 1539, 1669, 3032, 3034, 3043, 3110, 3113, 3117, 3118, 3123, 3132, 3286
Zero-point energy: 110.0 kcal/mol
Entropy at 298.15 K (vibrations below 60 cm^-1 counted as 60): 463.1 J/(mol K)
Rotational constants (GHz): 1.867, 0.406, 0.383

CC(C)(C)c1cc(Cl)on1, C7H10ClNO:

20
CC(C)(C)c1cc(Cl)on1 C7H10ClNO
H -1.3912 -2.4025 -0.1223
C 0.4952 2.8170 -0.7829
H 1.0961 -2.3890 0.1729
C -0.0933 0.7624 -0.3896
C -0.3682 -0.6010 1.6469
C -0.1801 -0.6474 0.1284
H 1.2922 -1.4001 -1.2799
C -1.3503 -1.3858 -0.5136
H -0.4179 -1.6156 2.0419
C 1.1305 -1.3664 -0.2029
H 1.6830 1.6999 0.6610
Cl 1.1373 4.3763 -0.9250
N -0.9452 1.2147 -1.2757
H -1.2913 -0.0845 1.9085
H 0.4614 -0.0888 2.1350
C 0.8646 1.7571 -0.0312
H 1.9836 -0.8657 0.2557
O -0.5724 2.5418 -1.5358
H -1.2395 -1.4325 -1.5953
H -2.2945 -0.8900 -0.2961

Frequencies (harmonic, cm-1): 38, 100, 151, 219, 240, 273, 284, 297, 301, 352, 357, 455, 467, 514, 619, 644, 729, 802, 843, 922, 952, 960, 968, 988, 997, 1050, 1054, 1097, 1214, 1251, 1260, 1294, 1402, 1405, 1432, 1448, 1484, 1488, 1491, 1491, 1507, 1511, 1532, 1614, 3032, 3034, 3043, 3109, 3113, 3116, 3118, 3122, 3132, 3288
Zero-point energy: 100.9 kcal/mol
Entropy at 298.15 K (vibrations below 60 cm^-1 counted as 60): 412.8 J/(mol K)
Rotational constants (GHz): 2.803, 0.602, 0.555

CC(C)(C)c1cc(S(C)(=O)=O)no1, C8H13NO3S:

26
CC(C)(C)c1cc(S(C)(=O)=O)no1 C8H13NO3S
C 3.0211 -2.4257 2.1218
C -2.6776 -0.0123 -1.0100
C -2.0262 1.9878 0.3533
C 1.4081 -0.8311 0.5480
H -3.5155 0.5400 -1.4354
O -0.6412 -0.4941 1.0410
H 2.3064 -3.2320 1.9930
H -2.8587 2.5551 -0.0625
H -2.3633 1.4977 1.2650
C -1.5427 0.9605 -0.6751
H -1.9072 2.2342 -2.3662
H -2.3507 -0.7556 -1.7367
H -1.2287 2.6845 0.6106
C -1.0764 1.6724 -1.9410
C 0.8998 0.0191 -0.4649
C -0.3951 0.1932 -0.0959
H -0.7295 0.9609 -2.6902
N 0.5152 -1.1461 1.4469
H -3.0231 -0.5307 -0.1175
S 3.0583 -1.4464 0.6622
H -0.2691 2.3722 -1.7256
H 2.7630 -1.7967 2.9675
H 1.4203 0.4216 -1.3128
O 3.2675 -2.2964 -0.4691
O 3.9122 -0.3185 0.8747
H 4.0330 -2.8134 2.2191

Frequencies (harmonic, cm-1): 13, 40, 88, 105, 156, 192, 205, 226, 230, 276, 288, 299, 323, 335, 353, 379, 388, 462, 475, 520, 551, 615, 681, 731, 783, 813, 843, 954, 954, 960, 967, 971, 980, 998, 1015, 1054, 1058, 1104, 1188, 1208, 1250, 1261, 1318, 1357, 1384, 1399, 1403, 1410, 1433, 1453, 1458, 1486, 1493, 1495, 1496, 1510, 1511, 1530, 1625, 3036, 3037, 3040, 3068, 3115, 3117, 3118, 3121, 3126, 3130, 3174, 3193, 3294
Zero-point energy: 131.0 kcal/mol
Entropy at 298.15 K (vibrations below 60 cm^-1 counted as 60): 485.7 J/(mol K)
Rotational constants (GHz): 1.752, 0.365, 0.345